Electron affinities of radicals (calculated, isolated molecules, 298.15 K, ±1.8 kJ/mol)

{"radical": "N#C[CH]CC(F)F", "anion": "N#C[CH-]CC(F)F", "electron_affinity_kj_per_mol": 181}